## Enthalpies of homolysis (computed, isolated molecules, 298.15 K, from a machine-learned potential, ±0.6 kcal/mol)

### Cc1c(Cl)c(N(C)C)cc(Cl)c1SC1CCC1

bond: radicals formed | enthalpy of homolysis (kcal/mol)
C-S: Cc1c([S])c(Cl)cc(N(C)C)c1Cl + [CH]1CCC1 | 67.5
C-N: C[N]c1cc(Cl)c(SC2CCC2)c(C)c1Cl + methyl radical, [CH3] | 69.6
C-S: Cc1[c]c(Cl)cc(N(C)C)c1Cl + [S]C1CCC1 | 86.4
C-H: [CH2]c1c(Cl)c(N(C)C)cc(Cl)c1SC1CCC1 + hydrogen atom, [H] | 89.8
C-Cl: Cc1[c]c(N(C)C)cc(Cl)c1SC1CCC1 + chlorine atom, [Cl] | 91.8
C-H: [CH2]N(C)c1cc(Cl)c(SC2CCC2)c(C)c1Cl + hydrogen atom, [H] | 91.9
C-H: Cc1c(Cl)c(N(C)C)cc(Cl)c1S[C]1CCC1 + hydrogen atom, [H] | 94.1
C-N: Cc1c(Cl)[c]cc(Cl)c1SC1CCC1 + C[N]C | 94.2
C-Cl: Cc1c(SC2CCC2)[c]cc(N(C)C)c1Cl + chlorine atom, [Cl] | 95.7
C-H: Cc1c(Cl)c(N(C)C)cc(Cl)c1SC1[CH]CC1 + hydrogen atom, [H] | 99.7
C-H: Cc1c(Cl)c(N(C)C)cc(Cl)c1SC1C[CH]C1 + hydrogen atom, [H] | 100.3
C-C: methyl radical, [CH3] + CN(C)c1cc(Cl)c(SC2CCC2)[c]c1Cl | 104.0
C-H: Cc1c(Cl)c(N(C)C)[c]c(Cl)c1SC1CCC1 + hydrogen atom, [H] | 113.3

### Cc1c(F)cc(CCO)c2c1C(N(C)C)CCC2

C-N: Cc1c(F)cc(CCO)c2c1[CH]CCC2 + C[N]C | 61.7
C-C: [CH2]c1cc(F)c(C)c2c1CCCC2N(C)C + [CH2]O | 74.3
C-N: C[N]C1CCCc2c(CCO)cc(F)c(C)c21 + methyl radical, [CH3] | 77.3
C-H: Cc1c(F)cc(CCO)c2c1[C](N(C)C)CCC2 + hydrogen atom, [H] | 83.1
C-H: Cc1c(F)cc(CCO)c2c1C(N(C)C)CC[CH]2 + hydrogen atom, [H] | 84.4
C-H: Cc1c(F)cc([CH]CO)c2c1C(N(C)C)CCC2 + hydrogen atom, [H] | 88.9
C-H: [CH2]c1c(F)cc(CCO)c2c1C(N(C)C)CCC2 + hydrogen atom, [H] | 89.3
C-H: [CH2]N(C)C1CCCc2c(CCO)cc(F)c(C)c21 + hydrogen atom, [H] | 90.2
C-O: [CH2]Cc1cc(F)c(C)c2c1CCCC2N(C)C + hydroxyl radical, [OH] | 94.2
C-H: Cc1c(F)cc(C[CH]O)c2c1C(N(C)C)CCC2 + hydrogen atom, [H] | 95.1
C-H: Cc1c(F)cc(CCO)c2c1C(N(C)C)[CH]CC2 + hydrogen atom, [H] | 96.0
C-H: Cc1c(F)cc(CCO)c2c1C(N(C)C)C[CH]C2 + hydrogen atom, [H] | 96.2
C-C: Cc1c(F)c[c]c2c1C(N(C)C)CCC2 + [CH2]CO | 102.4
C-C: methyl radical, [CH3] + CN(C)C1CCCc2c1[c]c(F)cc2CCO | 103.9
O-H: Cc1c(F)cc(CC[O])c2c1C(N(C)C)CCC2 + hydrogen atom, [H] | 105.0
C-H: Cc1c(F)[c]c(CCO)c2c1C(N(C)C)CCC2 + hydrogen atom, [H] | 114.7
C-F: Cc1[c]cc(CCO)c2c1C(N(C)C)CCC2 + fluorine atom, [F] | 125.7

### Cc1c(NO)sc(S(C)(=O)=O)c1C=NO

N-O: Cc1c([NH])sc(S(C)(=O)=O)c1C=NO + hydroxyl radical, [OH] | 42.0
N-O: Cc1c(NO)sc(S(C)(=O)=O)c1C=[N] + hydroxyl radical, [OH] | 62.2
N-H: Cc1c([N]O)sc(S(C)(=O)=O)c1C=NO + hydrogen atom, [H] | 69.2
C-S: Cc1c(NO)sc([S](=O)=O)c1C=NO + methyl radical, [CH3] | 72.3
O-H: Cc1c(N[O])sc(S(C)(=O)=O)c1C=NO + hydrogen atom, [H] | 72.9
O-H: Cc1c(NO)sc(S(C)(=O)=O)c1C=N[O] + hydrogen atom, [H] | 83.9
C-S: Cc1c(C=NO)[c]sc1NO + C[S](=O)=O | 85.4
C-N: Cc1[c]sc(S(C)(=O)=O)c1C=NO + [NH]O | 86.6
C-H: [CH2]c1c(NO)sc(S(C)(=O)=O)c1C=NO + hydrogen atom, [H] | 89.9
C-H: Cc1c(NO)sc(S(C)(=O)=O)c1[C]=NO + hydrogen atom, [H] | 103.3
C-H: [CH2]S(=O)(=O)c1sc(NO)c(C)c1C=NO + hydrogen atom, [H] | 103.4
C-C: methyl radical, [CH3] + CS(=O)(=O)c1sc(NO)[c]c1C=NO | 107.6
C-C: Cc1[c]c(S(C)(=O)=O)sc1NO + [CH]=NO | 115.4